**Calculated vibrations of C=C[C@H](C[C@@H](C=C)[N+](=O)[O-])Oc1ccccc1, C13H15NO3 (gas phase, harmonic)**

Vibrational wavenumbers, cm⁻¹: 22, 29, 38, 45, 68, 82, 93, 125, 154, 211, 234, 238, 291, 312, 329, 402, 416, 421, 432, 514, 524, 592, 613, 619, 652, 674, 701, 703, 764, 782, 806, 830, 879, 900, 925, 948, 954, 962, 977, 996, 1003, 1014, 1018, 1018, 1025, 1048, 1064, 1104, 1133, 1140, 1170, 1190, 1195, 1247, 1271, 1279, 1314, 1316, 1327, 1329, 1354, 1363, 1386, 1395, 1412, 1451, 1465, 1466, 1492, 1532, 1611, 1639, 1651, 1695, 1697, 3007, 3067, 3121, 3142, 3151, 3152, 3163, 3175, 3185, 3192, 3203, 3212, 3221, 3247, 3251
Zero-point energy: 679.2 kJ/mol
Entropy at 298.15 K (vibrations below 60 cm^-1 counted as 60): 547.2 J/(mol K)
Rotational constants (GHz): 0.732, 0.281, 0.257